**Bond dissociation enthalpies (computed, isolated molecules, 298.15 K, ±2 kJ/mol)**

CN(C)c1ccc2cccc(C3CC3)c2c1

bond: radicals formed | bond dissociation enthalpy (kJ/mol)
C-N: methyl radical, [CH3] + C[N]c1ccc2cccc(C3CC3)c2c1 | 287.2
C-H: [CH2]N(C)c1ccc2cccc(C3CC3)c2c1 + hydrogen atom, [H] | 377.0
C-N: C[N]C + [c]1ccc2cccc(C3CC3)c2c1 | 397.7
C-H: CN(C)c1ccc2cccc([C]3CC3)c2c1 + hydrogen atom, [H] | 398.7
C-H: CN(C)c1ccc2cccc(C3[CH]C3)c2c1 + hydrogen atom, [H] | 454.6
C-H: CN(C)c1[c]cc2cccc(C3CC3)c2c1 + hydrogen atom, [H] | 464.6
C-H: CN(C)c1[c]c2c(C3CC3)cccc2cc1 + hydrogen atom, [H] | 468.2
C-H: CN(C)c1ccc2cc[c]c(C3CC3)c2c1 + hydrogen atom, [H] | 470.2
C-C: CN(C)c1ccc2ccc[c]c2c1 + [CH]1CC1 | 470.5
C-H: CN(C)c1c[c]c2cccc(C3CC3)c2c1 + hydrogen atom, [H] | 471.3
C-H: CN(C)c1ccc2c[c]cc(C3CC3)c2c1 + hydrogen atom, [H] | 471.6
C-H: CN(C)c1ccc2[c]ccc(C3CC3)c2c1 + hydrogen atom, [H] | 472.9

CN(C)c1cocn1

C-N: methyl radical, [CH3] + C[N]c1cocn1 | 290.7
C-H: [CH2]N(C)c1cocn1 + hydrogen atom, [H] | 385.9
C-N: C[N]C + [c]1cocn1 | 432.9
C-H: CN(C)c1[c]ocn1 + hydrogen atom, [H] | 476.0
C-H: CN(C)c1co[c]n1 + hydrogen atom, [H] | 495.7

NCc1cc(F)on1

C-N: amino radical, [NH2] + [CH2]c1cc(F)on1 | 321.1
C-H: N[CH]c1cc(F)on1 + hydrogen atom, [H] | 348.6
N-H: [NH]Cc1cc(F)on1 + hydrogen atom, [H] | 421.6
C-C: [CH2]N + Fc1c[c]no1 | 425.3
C-H: NCc1[c]c(F)on1 + hydrogen atom, [H] | 514.8
C-F: NCc1c[c]on1 + fluorine atom, [F] | 540.5

CC(=O)Nc1ccc(S(C)(=O)=O)s1

C-S: CC(=O)Nc1ccc([S](=O)=O)s1 + methyl radical, [CH3] | 301.5
C-N: acetyl radical, C[C]=O + CS(=O)(=O)c1ccc([NH])s1 | 323.2
C-S: CC(=O)Nc1cc[c]s1 + C[S](=O)=O | 366.0
N-H: CC(=O)[N]c1ccc(S(C)(=O)=O)s1 + hydrogen atom, [H] | 370.3
C-C: methyl radical, [CH3] + CS(=O)(=O)c1ccc(N[C]=O)s1 | 380.7
C-H: [CH2]C(=O)Nc1ccc(S(C)(=O)=O)s1 + hydrogen atom, [H] | 409.3
C-H: [CH2]S(=O)(=O)c1ccc(NC(C)=O)s1 + hydrogen atom, [H] | 433.3
C-N: CC([NH])=O + CS(=O)(=O)c1cc[c]s1 | 474.6
C-H: CC(=O)Nc1[c]cc(S(C)(=O)=O)s1 + hydrogen atom, [H] | 487.1
C-H: CC(=O)Nc1c[c]c(S(C)(=O)=O)s1 + hydrogen atom, [H] | 490.5

C#CC=[N+](C)[O-]

C-H: C#CC=[N+]([CH2])[O-] + hydrogen atom, [H] | 384.9
C-H: C#C[C]=[N+](C)[O-] + hydrogen atom, [H] | 456.0
C-H: [C]#CC=[N+](C)[O-] + hydrogen atom, [H] | 496.2
C-C: [C]#C + [CH]=[N+](C)[O-] | 591.3

CC(C)(C)C=CCC(N)=O

C-C: methyl radical, [CH3] + C[C](C)C=CCC(N)=O | 305.7
C-C: [CH2]C=CC(C)(C)C + N[C]=O | 307.9
C-H: CC(C)(C)C=C[CH]C(N)=O + hydrogen atom, [H] | 344.1
C-C: [CH]=CC(C)(C)C + [CH2]C(N)=O | 408.9
C-N: CC(C)(C)C=CC[C]=O + amino radical, [NH2] | 414.2
C-C: tert-butyl radical, C[C](C)C + [CH]=CCC(N)=O | 414.3
C-H: [CH2]C(C)(C)C=CCC(N)=O + hydrogen atom, [H] | 429.9
C-H: CC(C)(C)C=[C]CC(N)=O + hydrogen atom, [H] | 452.3
C-H: CC(C)(C)[C]=CCC(N)=O + hydrogen atom, [H] | 453.0
N-H: CC(C)(C)C=CCC([NH])=O + hydrogen atom, [H] | 472.8

CC(=O)Nc1nc(C(C)=O)co1

C-N: acetyl radical, C[C]=O + CC(=O)c1coc([NH])n1 | 329.3
C-C: CC(=O)Nc1nc([C]=O)co1 + methyl radical, [CH3] | 366.7
C-C: methyl radical, [CH3] + CC(=O)c1coc(N[C]=O)n1 | 379.1
C-H: [CH2]C(=O)c1coc(NC(C)=O)n1 + hydrogen atom, [H] | 400.5
N-H: CC(=O)[N]c1nc(C(C)=O)co1 + hydrogen atom, [H] | 400.7
C-H: [CH2]C(=O)Nc1nc(C(C)=O)co1 + hydrogen atom, [H] | 410.0
C-C: CC(=O)Nc1n[c]co1 + acetyl radical, C[C]=O | 440.1
C-N: CC([NH])=O + CC(=O)c1co[c]n1 | 494.4
C-H: CC(=O)Nc1nc(C(C)=O)[c]o1 + hydrogen atom, [H] | 515.7

C=CCC=Cc1cccc(-c2ccccc2)c1

C-H: C=C[CH]C=Cc1cccc(-c2ccccc2)c1 + hydrogen atom, [H] | 302.2
C-C: vinyl radical, [CH]=C + [CH2]C=Cc1cccc(-c2ccccc2)c1 | 340.2
C-C: allyl radical, [CH2]C=C + [CH]=Cc1cccc(-c2ccccc2)c1 | 365.5
C-H: C=CCC=[C]c1cccc(-c2ccccc2)c1 + hydrogen atom, [H] | 436.1
C-H: C=[C]CC=Cc1cccc(-c2ccccc2)c1 + hydrogen atom, [H] | 453.8
C-H: C=CC[C]=Cc1cccc(-c2ccccc2)c1 + hydrogen atom, [H] | 454.4
C-H: [CH]=CCC=Cc1cccc(-c2ccccc2)c1 + hydrogen atom, [H] | 465.1
C-H: C=CCC=Cc1[c]c(-c2ccccc2)ccc1 + hydrogen atom, [H] | 468.3
C-H: C=CCC=Cc1[c]ccc(-c2ccccc2)c1 + hydrogen atom, [H] | 470.2
C-H: C=CCC=Cc1cccc(-c2[c]cccc2)c1 + hydrogen atom, [H] | 470.6
C-H: C=CCC=Cc1c[c]cc(-c2ccccc2)c1 + hydrogen atom, [H] | 470.8
C-H: C=CCC=Cc1cccc(-c2c[c]ccc2)c1 + hydrogen atom, [H] | 470.8
C-H: C=CCC=Cc1cc[c]c(-c2ccccc2)c1 + hydrogen atom, [H] | 472.3
C-H: C=CCC=Cc1cccc(-c2cc[c]cc2)c1 + hydrogen atom, [H] | 472.5
C-C: [CH]=CCC=C + [c]1cccc(-c2ccccc2)c1 | 488.8
C-C: C=CCC=Cc1c[c]ccc1 + phenyl radical, [c]1ccccc1 | 493.3